Bond dissociation enthalpies, computed (isolated molecules, 298.15 K, ±1.9 kJ/mol)

**COC1CCSC(O)C1**

bond  radicals formed          bond dissociation enthalpy (kJ/mol)
O-H   COC1CCSC([O])C1 + [H]    433
C-H   COC1[CH]C(O)SCC1 + [H]   417
C-H   COC1[CH]CSC(O)C1 + [H]   410
C-H   [CH2]OC1CCSC(O)C1 + [H]  401
C-H   CO[C]1CCSC(O)C1 + [H]    399
C-H   COC1C[CH]SC(O)C1 + [H]   390
C-H   COC1CCS[C](O)C1 + [H]    387
C-O   COC1C[CH]SCC1 + [OH]     380
C-O   C[O] + OC1C[CH]CCS1      364
C-O   [CH3] + [O]C1CCSC(O)C1   350

**COC1CCSC(S)C1**

bond  radicals formed          bond dissociation enthalpy (kJ/mol)
C-H   COC1[CH]CSC(S)C1 + [H]   415
C-H   COC1[CH]C(S)SCC1 + [H]   414
C-H   [CH2]OC1CCSC(S)C1 + [H]  400
C-H   CO[C]1CCSC(S)C1 + [H]    399
C-H   COC1C[CH]SC(S)C1 + [H]   393
C-H   COC1CCS[C](S)C1 + [H]    373
C-O   C[O] + SC1C[CH]CCS1      363
S-H   COC1CCSC([S])C1 + [H]    359
C-O   [CH3] + [O]C1CCSC(S)C1   354
C-S   COC1C[CH]SCC1 + [SH]     285

**COC1CCSC1C**

bond  radicals formed       bond dissociation enthalpy (kJ/mol)
C-H   [CH2]C1SCCC1OC + [H]  422
C-H   COC1[CH]CSC1C + [H]   416
C-H   CO[C]1CCSC1C + [H]    404
C-H   [CH2]OC1CCSC1C + [H]  402
C-H   COC1C[CH]SC1C + [H]   384
C-H   COC1CCS[C]1C + [H]    377
C-O   C[O] + CC1[CH]CCS1    358
C-O   [CH3] + CC1SCCC1[O]   352
C-C   COC1[CH]SCC1 + [CH3]  335

**COC1CCSCC1**

bond  radicals formed       bond dissociation enthalpy (kJ/mol)
C-H   COC1[CH]CSCC1 + [H]   412
C-H   [CH2]OC1CCSCC1 + [H]  400
C-H   CO[C]1CCSCC1 + [H]    398
C-H   COC1C[CH]SCC1 + [H]   390
C-O   C[O] + [CH]1CCSCC1    362
C-O   [CH3] + [O]C1CCSCC1   352

**COC1CCSN1**

bond  radicals formed      bond dissociation enthalpy (kJ/mol)
C-H   COC1[CH]CSN1 + [H]   417
C-H   [CH2]OC1CCSN1 + [H]  407
C-H   CO[C]1CCSN1 + [H]    402
C-H   COC1C[CH]SN1 + [H]   384
C-O   C[O] + [CH]1CCSN1    362
C-O   [CH3] + [O]C1CCSN1   352
N-H   COC1CCS[N]1 + [H]    330